**Heats of reaction, calculated (gas phase, 298.15 K, machine-learned potential, ±3 kJ/mol)**

{"reaction": "Nc1ccc2c(S)c[nH]c2c1[N+](=O)[O-] + water (O) = Nc1ccc2c(S)c[nH]c2c1 + nitric acid (O[N+](=O)[O-])", "type": "reverse of the nitration of the aromatic ring with nitric acid", "heat_of_reaction_kj_per_mol": 154, "delta_g_kj_per_mol": 146}
{"reaction": "Nc1ccc2c(S)c(Cl)[nH]c2c1 + hydrogen chloride (Cl) = Nc1ccc2c(S)c[nH]c2c1 + chlorine (ClCl)", "type": "reverse of the chlorination of the aromatic ring", "heat_of_reaction_kj_per_mol": 115, "delta_g_kj_per_mol": 113}
{"reaction": "Nc1cc([N+](=O)[O-])c2c(S)c[nH]c2c1 + water (O) = Nc1ccc2c(S)c[nH]c2c1 + nitric acid (O[N+](=O)[O-])", "type": "reverse of the nitration of the aromatic ring with nitric acid", "heat_of_reaction_kj_per_mol": 114, "delta_g_kj_per_mol": 107}
{"reaction": "Nc1cc(Cl)c2c(S)c[nH]c2c1 + hydrogen chloride (Cl) = Nc1ccc2c(S)c[nH]c2c1 + chlorine (ClCl)", "type": "reverse of the chlorination of the aromatic ring", "heat_of_reaction_kj_per_mol": 111, "delta_g_kj_per_mol": 110}
{"reaction": "Nc1cc(Cl)c2c([N+](=O)[O-])c[nH]c2c1 + hydrogen chloride (Cl) = Nc1ccc2c([N+](=O)[O-])c[nH]c2c1 + chlorine (ClCl)", "type": "reverse of the chlorination of the aromatic ring", "heat_of_reaction_kj_per_mol": 96, "delta_g_kj_per_mol": 94}
{"reaction": "Nc1ccc2c(N)c[nH]c2c1 + 2 water (O) = Nc1ccc2c([N+](=O)[O-])c[nH]c2c1 + 3 hydrogen ([H][H])", "type": "reverse of the reduction of the nitro group with hydrogen", "heat_of_reaction_kj_per_mol": 433, "delta_g_kj_per_mol": 422}
{"reaction": "Nc1ccc2c([N+](=O)[O-])c([N+](=O)[O-])[nH]c2c1 + water (O) = Nc1ccc2c([N+](=O)[O-])c[nH]c2c1 + nitric acid (O[N+](=O)[O-])", "type": "reverse of the nitration of the aromatic ring with nitric acid", "heat_of_reaction_kj_per_mol": 81, "delta_g_kj_per_mol": 75}
{"reaction": "Nc1ccc2c([N+](=O)[O-])c[nH]c2c1Cl + hydrogen chloride (Cl) = Nc1ccc2c([N+](=O)[O-])c[nH]c2c1 + chlorine (ClCl)", "type": "reverse of the chlorination of the aromatic ring", "heat_of_reaction_kj_per_mol": 129, "delta_g_kj_per_mol": 126}
{"reaction": "Nc1ccc2cc[nH]c2c1[N+](=O)[O-] + water (O) = Nc1ccc2cc[nH]c2c1 + nitric acid (O[N+](=O)[O-])", "type": "reverse of the nitration of the aromatic ring with nitric acid", "heat_of_reaction_kj_per_mol": 155, "delta_g_kj_per_mol": 147}
{"reaction": "Nc1ccc2cc[nH]c2c1Cl + hydrogen chloride (Cl) = Nc1ccc2cc[nH]c2c1 + chlorine (ClCl)", "type": "reverse of the chlorination of the aromatic ring", "heat_of_reaction_kj_per_mol": 132, "delta_g_kj_per_mol": 129}
{"reaction": "Nc1ccc2c(Cl)c[nH]c2c1 + hydrogen chloride (Cl) = Nc1ccc2cc[nH]c2c1 + chlorine (ClCl)", "type": "reverse of the chlorination of the aromatic ring", "heat_of_reaction_kj_per_mol": 116, "delta_g_kj_per_mol": 114}
{"reaction": "Nc1ccc2cc([N+](=O)[O-])[nH]c2c1 + water (O) = Nc1ccc2cc[nH]c2c1 + nitric acid (O[N+](=O)[O-])", "type": "reverse of the nitration of the aromatic ring with nitric acid", "heat_of_reaction_kj_per_mol": 132, "delta_g_kj_per_mol": 125}
{"reaction": "Cc1c[nH]c2cc(-c3ccccc3)ccc12 + formic acid (O=CO) = O=C(O)c1c[nH]c2cc(-c3ccccc3)ccc12 + methane (C)", "type": "reverse of the exchange of groups with methane", "heat_of_reaction_kj_per_mol": -52, "delta_g_kj_per_mol": -41}
{"reaction": "O=C(O)c1c[nH]c2c([N+](=O)[O-])c(-c3ccccc3)ccc12 + water (O) = O=C(O)c1c[nH]c2cc(-c3ccccc3)ccc12 + nitric acid (O[N+](=O)[O-])", "type": "reverse of the nitration of the aromatic ring with nitric acid", "heat_of_reaction_kj_per_mol": 117, "delta_g_kj_per_mol": 110}
{"reaction": "COC(=O)c1c[nH]c2cc(-c3ccccc3)ccc12 + water (O) = O=C(O)c1c[nH]c2cc(-c3ccccc3)ccc12 + methanol (CO)", "type": "reverse of the esterification with methanol", "heat_of_reaction_kj_per_mol": 19, "delta_g_kj_per_mol": 14}
{"reaction": "c1ccc(-c2ccc3cc[nH]c3c2)cc1 + carbon dioxide (O=C=O) = O=C(O)c1c[nH]c2cc(-c3ccccc3)ccc12", "type": "reverse of the loss of carbon dioxide", "heat_of_reaction_kj_per_mol": 5, "delta_g_kj_per_mol": 51}
{"reaction": "CC(C)c1ccc2c(C(=O)O)c[nH]c2c1 = O=C(O)c1c[nH]c2cc(C3CC3)ccc12 + hydrogen ([H][H])", "type": "reverse of the opening of the three-membered ring with hydrogen", "heat_of_reaction_kj_per_mol": 153, "delta_g_kj_per_mol": 121}
{"reaction": "COC(=O)c1c[nH]c2cc(C3CC3)ccc12 + water (O) = O=C(O)c1c[nH]c2cc(C3CC3)ccc12 + methanol (CO)", "type": "reverse of the esterification with methanol", "heat_of_reaction_kj_per_mol": 18, "delta_g_kj_per_mol": 13}
{"reaction": "c1cc2ccc(C3CC3)cc2[nH]1 + carbon dioxide (O=C=O) = O=C(O)c1c[nH]c2cc(C3CC3)ccc12", "type": "reverse of the loss of carbon dioxide", "heat_of_reaction_kj_per_mol": 4, "delta_g_kj_per_mol": 50}
{"reaction": "Cc1c[nH]c2cc(C3CC3)ccc12 + formic acid (O=CO) = O=C(O)c1c[nH]c2cc(C3CC3)ccc12 + methane (C)", "type": "reverse of the exchange of groups with methane", "heat_of_reaction_kj_per_mol": -53, "delta_g_kj_per_mol": -43}
{"reaction": "Fc1ccc2cc[nH]c2c1 + carbon dioxide (O=C=O) = O=C(O)c1c[nH]c2cc(F)ccc12", "type": "reverse of the loss of carbon dioxide", "heat_of_reaction_kj_per_mol": 6, "delta_g_kj_per_mol": 51}
{"reaction": "CNC(=O)c1c[nH]c2cc(F)ccc12 + water (O) = O=C(O)c1c[nH]c2cc(F)ccc12 + methylamine (CN)", "type": "reverse of the condensation of the acid with methylamine", "heat_of_reaction_kj_per_mol": 18, "delta_g_kj_per_mol": 15}
{"reaction": "COC(=O)c1c[nH]c2cc(F)ccc12 + water (O) = O=C(O)c1c[nH]c2cc(F)ccc12 + methanol (CO)", "type": "reverse of the esterification with methanol", "heat_of_reaction_kj_per_mol": 19, "delta_g_kj_per_mol": 14}
{"reaction": "O=C(O)c1c[nH]c2c(Cl)c(F)ccc12 + hydrogen chloride (Cl) = O=C(O)c1c[nH]c2cc(F)ccc12 + chlorine (ClCl)", "type": "reverse of the chlorination of the aromatic ring", "heat_of_reaction_kj_per_mol": 115, "delta_g_kj_per_mol": 113}
{"reaction": "CNC(=O)c1c[nH]c2cc([N+](=O)[O-])ccc12 + water (O) = O=C(O)c1c[nH]c2cc([N+](=O)[O-])ccc12 + methylamine (CN)", "type": "reverse of the condensation of the acid with methylamine", "heat_of_reaction_kj_per_mol": 19, "delta_g_kj_per_mol": 16}
{"reaction": "Cc1c[nH]c2cc([N+](=O)[O-])ccc12 + formic acid (O=CO) = O=C(O)c1c[nH]c2cc([N+](=O)[O-])ccc12 + methane (C)", "type": "reverse of the exchange of groups with methane", "heat_of_reaction_kj_per_mol": -47, "delta_g_kj_per_mol": -37}
{"reaction": "O=C(O)c1c[nH]c2c(Cl)c([N+](=O)[O-])ccc12 + hydrogen chloride (Cl) = O=C(O)c1c[nH]c2cc([N+](=O)[O-])ccc12 + chlorine (ClCl)", "type": "reverse of the chlorination of the aromatic ring", "heat_of_reaction_kj_per_mol": 96, "delta_g_kj_per_mol": 94}
{"reaction": "COC(=O)c1c[nH]c2cc([N+](=O)[O-])ccc12 + water (O) = O=C(O)c1c[nH]c2cc([N+](=O)[O-])ccc12 + methanol (CO)", "type": "reverse of the esterification with methanol", "heat_of_reaction_kj_per_mol": 20, "delta_g_kj_per_mol": 15}
{"reaction": "COC(=O)c1ccc2c(-c3ccccc3)c[nH]c2c1 + water (O) = O=C(O)c1ccc2c(-c3ccccc3)c[nH]c2c1 + methanol (CO)", "type": "reverse of the esterification with methanol", "heat_of_reaction_kj_per_mol": 20, "delta_g_kj_per_mol": 15}
{"reaction": "O=C(O)c1ccc2c(-c3ccccc3Cl)c[nH]c2c1 + hydrogen chloride (Cl) = O=C(O)c1ccc2c(-c3ccccc3)c[nH]c2c1 + chlorine (ClCl)", "type": "reverse of the chlorination of the aromatic ring", "heat_of_reaction_kj_per_mol": 118, "delta_g_kj_per_mol": 115}
{"reaction": "CNC(=O)c1ccc2c(-c3ccccc3)c[nH]c2c1 + water (O) = O=C(O)c1ccc2c(-c3ccccc3)c[nH]c2c1 + methylamine (CN)", "type": "reverse of the condensation of the acid with methylamine", "heat_of_reaction_kj_per_mol": 23, "delta_g_kj_per_mol": 20}
{"reaction": "c1ccc(-c2c[nH]c3ccccc23)cc1 + carbon dioxide (O=C=O) = O=C(O)c1ccc2c(-c3ccccc3)c[nH]c2c1", "type": "reverse of the loss of carbon dioxide", "heat_of_reaction_kj_per_mol": 11, "delta_g_kj_per_mol": 57}